Computed bond strengths (gas phase, 298.15 K, from a machine-learned potential, ±0.5 kcal/mol):

**C[Si](C)(C)C(O)CB(O)O**

| bond | radicals formed | bond dissociation enthalpy (kcal/mol) |
| --- | --- | --- |
| C-C | C[Si](C)(C)[CH]O + [CH2]B(O)O | 78.7 |
| C-Si | C[Si](C)C + O[CH]CB(O)O | 81.6 |
| C-H | C[Si](C)(C)[C](O)CB(O)O + hydrogen atom, [H] | 87.8 |
| C-O | C[Si](C)(C)[CH]CB(O)O + hydroxyl radical, [OH] | 89.9 |
| C-H | C[Si](C)(C)C(O)[CH]B(O)O + hydrogen atom, [H] | 91.2 |
| O-H | C[Si](C)(C)C([O])CB(O)O + hydrogen atom, [H] | 92.0 |
| C-Si | methyl radical, [CH3] + C[Si](C)C(O)CB(O)O | 92.5 |
| C-H | [CH2][Si](C)(C)C(O)CB(O)O + hydrogen atom, [H] | 101.2 |
| C-B | [CH2]C(O)[Si](C)(C)C + O[B]O | 103.0 |
| O-H | C[Si](C)(C)C(O)CB([O])O + hydrogen atom, [H] | 117.7 |
| B-O | C[Si](C)(C)C(O)C[B]O + hydroxyl radical, [OH] | 150.1 |

**C[Si](C)(C)C(O)CBr**

| bond | radicals formed | bond dissociation enthalpy (kcal/mol) |
| --- | --- | --- |
| C-Br | [CH2]C(O)[Si](C)(C)C + bromine atom, [Br] | 70.8 |
| C-Si | C[Si](C)C + O[CH]CBr | 80.4 |
| C-C | C[Si](C)(C)[CH]O + [CH2]Br | 83.5 |
| C-H | C[Si](C)(C)[C](O)CBr + hydrogen atom, [H] | 86.7 |
| C-O | C[Si](C)(C)[CH]CBr + hydroxyl radical, [OH] | 88.6 |
| C-Si | methyl radical, [CH3] + C[Si](C)C(O)CBr | 93.2 |
| O-H | C[Si](C)(C)C([O])CBr + hydrogen atom, [H] | 97.7 |
| C-H | C[Si](C)(C)C(O)[CH]Br + hydrogen atom, [H] | 99.9 |
| C-H | [CH2][Si](C)(C)C(O)CBr + hydrogen atom, [H] | 101.0 |

**C[Si](C)(C)C(O)CC#N**

| bond | radicals formed | bond dissociation enthalpy (kcal/mol) |
| --- | --- | --- |
| C-C | C[Si](C)(C)[CH]O + [CH2]C#N | 75.4 |
| C-Si | C[Si](C)C + N#CC[CH]O | 84.1 |
| C-H | C[Si](C)(C)[C](O)CC#N + hydrogen atom, [H] | 89.4 |
| C-O | C[Si](C)(C)[CH]CC#N + hydroxyl radical, [OH] | 90.0 |
| C-H | C[Si](C)(C)C(O)[CH]C#N + hydrogen atom, [H] | 91.1 |
| C-Si | methyl radical, [CH3] + C[Si](C)C(O)CC#N | 93.6 |
| O-H | C[Si](C)(C)C([O])CC#N + hydrogen atom, [H] | 95.8 |
| C-H | [CH2][Si](C)(C)C(O)CC#N + hydrogen atom, [H] | 101.2 |
| C-C | [CH2]C(O)[Si](C)(C)C + [C]#N | 119.2 |

**C[Si](C)(C)C(O)CC(=O)O**

| bond | radicals formed | bond dissociation enthalpy (kcal/mol) |
| --- | --- | --- |
| C-C | C[Si](C)(C)[CH]O + [CH2]C(=O)O | 79.7 |
| C-Si | C[Si](C)C + O=C(O)C[CH]O | 82.4 |
| C-H | C[Si](C)(C)[C](O)CC(=O)O + hydrogen atom, [H] | 89.2 |
| C-O | C[Si](C)(C)[CH]CC(=O)O + hydroxyl radical, [OH] | 91.4 |
| C-C | [CH2]C(O)[Si](C)(C)C + O=[C]O | 92.6 |
| C-Si | methyl radical, [CH3] + C[Si](C)C(O)CC(=O)O | 93.9 |
| C-H | C[Si](C)(C)C(O)[CH]C(=O)O + hydrogen atom, [H] | 94.1 |
| O-H | C[Si](C)(C)C([O])CC(=O)O + hydrogen atom, [H] | 97.5 |
| C-H | [CH2][Si](C)(C)C(O)CC(=O)O + hydrogen atom, [H] | 101.5 |
| C-O | C[Si](C)(C)C(O)C[C]=O + hydroxyl radical, [OH] | 109.9 |
| O-H | C[Si](C)(C)C(O)CC([O])=O + hydrogen atom, [H] | 110.7 |

**C[Si](C)(C)C(O)CC(F)(F)F**

| bond | radicals formed | bond dissociation enthalpy (kcal/mol) |
| --- | --- | --- |
| C-Si | C[Si](C)C + O[CH]CC(F)(F)F | 82.9 |
| C-C | C[Si](C)(C)[CH]O + [CH2]C(F)(F)F | 84.3 |
| C-H | C[Si](C)(C)[C](O)CC(F)(F)F + hydrogen atom, [H] | 89.1 |
| C-O | C[Si](C)(C)[CH]CC(F)(F)F + hydroxyl radical, [OH] | 89.3 |
| C-Si | methyl radical, [CH3] + C[Si](C)C(O)CC(F)(F)F | 93.3 |
| O-H | C[Si](C)(C)C([O])CC(F)(F)F + hydrogen atom, [H] | 96.2 |
| C-C | [CH2]C(O)[Si](C)(C)C + F[C](F)F | 98.9 |
| C-H | C[Si](C)(C)C(O)[CH]C(F)(F)F + hydrogen atom, [H] | 100.0 |
| C-H | [CH2][Si](C)(C)C(O)CC(F)(F)F + hydrogen atom, [H] | 101.0 |
| C-F | C[Si](C)(C)C(O)C[C](F)F + fluorine atom, [F] | 127.6 |

**C[Si](C)(C)C(O)CC(N)=O**

| bond | radicals formed | bond dissociation enthalpy (kcal/mol) |
| --- | --- | --- |
| C-C | C[Si](C)(C)[CH]O + [CH2]C(N)=O | 80.7 |
| C-Si | C[Si](C)C + NC(=O)C[CH]O | 81.3 |
| C-C | [CH2]C(O)[Si](C)(C)C + N[C]=O | 87.6 |
| C-H | C[Si](C)(C)[C](O)CC(N)=O + hydrogen atom, [H] | 87.8 |
| C-H | C[Si](C)(C)C(O)[CH]C(N)=O + hydrogen atom, [H] | 91.6 |
| C-O | C[Si](C)(C)[CH]CC(N)=O + hydroxyl radical, [OH] | 91.7 |
| C-Si | methyl radical, [CH3] + C[Si](C)C(O)CC(N)=O | 93.4 |
| O-H | C[Si](C)(C)C([O])CC(N)=O + hydrogen atom, [H] | 94.3 |
| C-N | C[Si](C)(C)C(O)C[C]=O + amino radical, [NH2] | 99.6 |
| C-H | [CH2][Si](C)(C)C(O)CC(N)=O + hydrogen atom, [H] | 101.2 |
| N-H | C[Si](C)(C)C(O)CC([NH])=O + hydrogen atom, [H] | 113.1 |